Heats of reaction, calculated (gas phase, 298.15 K, ±3 kJ/mol):

| reaction | type | reaction enthalpy (kJ/mol) |
| --- | --- | --- |
| Cc1ccc(P(C)C)o1 + ClCl → Cc1cc(Cl)c(P(C)C)o1 + Cl | chlorination of the aromatic ring | -111 |
| Cc1ccc(P(C)C)o1 + O[N+](=O)[O-] → Cc1cc([N+](=O)[O-])c(P(C)C)o1 + O | nitration of the aromatic ring with nitric acid | -116 |
| ClCc1ccco1 + O[N+](=O)[O-] → O=[N+]([O-])c1coc(CCl)c1 + O | nitration of the aromatic ring with nitric acid | -115 |
| ClCc1ccco1 + ClCl → ClCc1occc1Cl + Cl | chlorination of the aromatic ring | -115 |
| Clc1ccco1 + O[N+](=O)[O-] → O=[N+]([O-])c1coc(Cl)c1 + O | nitration of the aromatic ring with nitric acid | -108 |
| Clc1ccco1 + ClCl → Clc1ccoc1Cl + Cl | chlorination of the aromatic ring | -106 |
| FC(F)(F)c1ccco1 + ClCl → FC(F)(F)c1ccc(Cl)o1 + Cl | chlorination of the aromatic ring | -107 |
| FC(F)(F)c1ccco1 + O[N+](=O)[O-] → O=[N+]([O-])c1ccoc1C(F)(F)F + O | nitration of the aromatic ring with nitric acid | -87 |
| FC(F)c1ccco1 + ClCl → FC(F)c1ccc(Cl)o1 + Cl | chlorination of the aromatic ring | -108 |
| FC(F)c1ccco1 + ClCl → FC(F)c1occc1Cl + Cl | chlorination of the aromatic ring | -107 |
| FCc1ccco1 + ClCl → FCc1occc1Cl + Cl | chlorination of the aromatic ring | -115 |
| FCc1ccco1 + O[N+](=O)[O-] → O=[N+]([O-])c1ccoc1CF + O | nitration of the aromatic ring with nitric acid | -114 |
| Fc1ccc(S)o1 + O[N+](=O)[O-] → O=[N+]([O-])c1cc(F)oc1S + O | nitration of the aromatic ring with nitric acid | -111 |
| Fc1ccc(S)o1 + ClCl → Fc1oc(S)cc1Cl + Cl | chlorination of the aromatic ring | -100 |
| N#Cc1ccc(Br)o1 + C → C#N + Cc1ccc(Br)o1 | exchange of groups with methane | 12 |
| N#Cc1ccc(Br)o1 + ClCl → N#Cc1cc(Cl)c(Br)o1 + Cl | chlorination of the aromatic ring | -103 |
| N#Cc1ccc(CN)o1 + ClCl → N#Cc1cc(Cl)c(CN)o1 + Cl | chlorination of the aromatic ring | -106 |
| N#Cc1ccc(CN)o1 + O → NCc1ccc(C(N)=O)o1 | addition of water to the C≡N bond | -90 |
| NC(=O)c1ccc(N)o1 + O[N+](=O)[O-] → NC(=O)c1oc(N)cc1[N+](=O)[O-] + O | nitration of the aromatic ring with nitric acid | -103 |
| NC(=O)c1ccc(N)o1 + O[N+](=O)[O-] → NC(=O)c1cc([N+](=O)[O-])c(N)o1 + O | nitration of the aromatic ring with nitric acid | -137 |
| NC(=O)c1ccc(O)o1 + ClCl → NC(=O)c1oc(O)cc1Cl + Cl | chlorination of the aromatic ring | -106 |
| NC(=O)c1ccc(O)o1 + ClCl → NC(=O)c1cc(Cl)c(O)o1 + Cl | chlorination of the aromatic ring | -109 |
| NCc1ccc(CN)o1 + ClCl → NCc1cc(Cl)c(CN)o1 + Cl | chlorination of the aromatic ring | -113 |
| NCc1ccc(CN)o1 + O[N+](=O)[O-] → NCc1cc([N+](=O)[O-])c(CN)o1 + O | nitration of the aromatic ring with nitric acid | -121 |